Calculated positions (Å), relaxed positions (Å), forces (eV/Å, ±0.009) and work on the way back, half of force times distance (eV), distorted molecules. Atoms in the order of the SMILES, hydrogens last

C/N=C\C=C\CF

Positions:
C1 -2.023 -1.606 -0.643
N2 -0.711 -2.005 -1.032
C3 0.285 -1.209 -0.697
C4 0.228 0.034 0.018
C5 1.356 0.730 0.263
C6 1.375 2.002 0.973
F7 0.128 2.467 1.343
H8 -2.169 -1.428 0.443
H9 -2.329 -0.634 -1.140
H10 -2.736 -2.313 -0.998
H11 1.274 -1.577 -1.022
H12 -0.713 0.428 0.343
H13 2.310 0.334 -0.040
H14 1.812 2.774 0.363
H15 1.992 1.957 1.890

Relaxed positions:
C1 -2.048 -1.578 -0.653
N2 -0.703 -1.989 -1.035
C3 0.271 -1.229 -0.716
C4 0.218 0.045 0.002
C5 1.337 0.731 0.259
C6 1.385 2.031 0.980
F7 0.122 2.443 1.357
H8 -2.142 -1.457 0.428
H9 -2.327 -0.635 -1.127
H10 -2.751 -2.340 -0.974
H11 1.265 -1.561 -1.012
H12 -0.734 0.437 0.328
H13 2.297 0.342 -0.066
H14 1.814 2.809 0.347
H15 1.993 1.950 1.883

Forces:
C1 -1.060 2.044 0.065
N2 2.286 1.195 0.571
C3 -1.020 -2.307 -1.096
C4 0.690 0.512 0.109
C5 -1.003 -0.881 -0.105
C6 0.514 0.956 1.093
F7 -0.125 -0.340 -0.067
H8 0.220 -0.322 -0.484
H9 0.424 -0.819 0.447
H10 -0.451 -0.683 0.006
H11 -0.422 0.352 0.220
H12 -0.293 0.113 0.091
H13 0.238 -0.024 -0.116
H14 0.276 0.365 -0.420
H15 -0.275 -0.161 -0.315

Work:
C1 0.042
N2 0.018
C3 0.041
C4 -0.002
C5 0.009
C6 0.020
F7 0.004
H8 0.011
H9 0.004
H10 0.013
H11 0.006
H12 0.003
H13 0.000
H14 0.010
H15 0.002

Sum of the work: 0.180 eV. Energy above the relaxed shape: 0.184 eV

Nc1ccc(COC(=O)OCCCl)cc1

Positions:
N1 -0.835 4.242 -0.978
C2 -1.000 2.869 -0.872
C3 -1.276 2.333 0.362
C4 -1.494 0.955 0.498
C5 -1.517 0.135 -0.674
C6 -1.819 -1.324 -0.585
O7 -0.593 -2.097 -0.758
C8 0.171 -2.127 0.384
O9 -0.181 -1.801 1.474
O10 1.248 -2.772 0.143
C11 2.160 -2.933 1.298
C12 2.958 -1.694 1.513
Cl13 4.078 -1.973 2.740
C14 -1.326 0.739 -1.881
C15 -1.077 2.083 -2.097
H16 -0.441 4.658 -0.160
H17 -0.216 4.566 -1.762
H18 -1.166 2.836 1.147
H19 -1.654 0.517 1.434
H20 -2.279 -1.545 0.312
H21 -2.266 -1.675 -1.456
H22 1.533 -3.212 2.124
H23 2.870 -3.777 0.943
H24 2.288 -0.829 1.761
H25 3.449 -1.341 0.557
H26 -1.309 0.133 -2.837
H27 -0.874 2.565 -2.956

Relaxed positions:
N1 -0.762 4.293 -0.965
C2 -0.971 2.919 -0.867
C3 -1.205 2.322 0.373
C4 -1.470 0.963 0.460
C5 -1.516 0.167 -0.683
C6 -1.777 -1.302 -0.594
O7 -0.553 -2.073 -0.708
C8 0.157 -2.150 0.410
O9 -0.162 -1.735 1.494
O10 1.300 -2.784 0.128
C11 2.183 -2.949 1.244
C12 2.949 -1.667 1.483
Cl13 4.137 -1.944 2.780
C14 -1.287 0.769 -1.919
C15 -1.017 2.125 -2.017
H16 -0.401 4.720 -0.128
H17 -0.247 4.582 -1.779
H18 -1.178 2.927 1.270
H19 -1.631 0.508 1.428
H20 -2.268 -1.564 0.340
H21 -2.373 -1.652 -1.433
H22 1.620 -3.229 2.130
H23 2.857 -3.751 0.960
H24 2.288 -0.870 1.806
H25 3.495 -1.367 0.594
H26 -1.316 0.167 -2.819
H27 -0.849 2.577 -2.986

Forces:
N1 1.406 1.229 -1.446
C2 -0.572 -0.235 -2.490
C3 -0.307 -5.502 -5.304
C4 0.059 0.194 -2.802
C5 -0.621 0.635 2.296
C6 2.597 0.973 -1.278
O7 1.186 0.310 1.834
C8 -2.425 -0.761 -1.149
O9 -0.754 1.265 1.167
O10 3.150 -0.910 -0.467
C11 0.335 -1.737 -2.362
C12 -1.598 2.398 -2.330
Cl13 1.521 -0.202 1.538
C14 0.531 -0.298 -3.798
C15 -0.289 -0.415 6.210
H16 -0.054 0.162 0.609
H17 -1.094 -0.749 0.898
H18 0.588 4.370 6.240
H19 -0.155 -0.528 1.262
H20 -1.039 -0.795 1.650
H21 -1.744 -0.253 -1.102
H22 0.151 -0.132 0.526
H23 -1.352 1.282 0.825
H24 0.490 -0.878 0.171
H25 -0.248 -0.796 1.001
H26 -0.224 0.318 1.318
H27 0.462 1.055 -3.017

Work:
N1 0.073
C2 -0.020
C3 -0.010
C4 0.055
C5 0.000
C6 0.071
O7 0.073
C8 0.011
O9 0.046
O10 0.091
C11 0.082
C12 0.075
Cl13 0.073
C14 0.078
C15 0.231
H16 0.014
H17 0.003
H18 0.579
H19 -0.003
H20 0.025
H21 0.078
H22 0.009
H23 0.032
H24 0.022
H25 0.023
H26 0.018
H27 0.057

Sum of the work: 1.785 eV. Energy above the relaxed shape: 1.720 eV